**Calculated electron affinities of radicals (gas phase, 298.15 K, ±2 kJ/mol)**

| radical | anion | electron affinity (kJ/mol) |
| --- | --- | --- |
| C=C[C](O)S(C)(=O)=O | C=C[C-](O)S(C)(=O)=O | 160.8 |
| [CH2]S(=O)(=O)C(O)C=C | C=CC(O)S([CH2-])(=O)=O | 244.7 |
| [CH2]C(=O)CC1COC1=O | [CH2-]C(=O)CC1COC1=O | 229.4 |
| CC(=O)[CH]C1COC1=O | CC(=O)[CH-]C1COC1=O | 229.9 |
| CC(=O)C[C]1COC1=O | CC(=O)C[C-]1COC1=O | 210.8 |
| CC(=O)[N]C(N)C(=O)O | CC(=O)[N-]C(N)C(=O)O | 360.6 |
| CC(=O)N[C](N)C(=O)O | CC(=O)N[C-](N)C(=O)O | 155.2 |
| CC(=O)NC(N)C([O])=O | CC(=O)NC(N)C(=O)[O-] | 385.6 |